Distorted molecules, computed positions (Å), relaxed positions (Å), forces (eV/Å, ±0.009) and work on the way back, half of force times distance (eV). Atoms in the order of the SMILES, hydrogens last

CC(C)C=C=CCF:

atom x y z x0 y0 z0 Fx Fy Fz work
C1 2.476 0.306 0.224 2.472 0.300 0.234 0.539 -0.060 2.032 0.009
C2 1.154 0.125 1.045 1.182 0.119 1.031 1.486 -0.591 -1.754 0.035
C3 0.391 1.392 1.029 0.368 1.402 1.057 -1.181 1.449 1.269 0.039
C4 0.402 -1.053 0.494 0.402 -1.048 0.476 -0.580 0.046 -0.418 0.004
C5 -0.817 -1.002 0.010 -0.830 -0.986 0.043 -0.242 0.218 -0.147 0.001
C6 -2.044 -0.912 -0.466 -2.058 -0.917 -0.408 -0.363 -0.618 3.635 0.110
C7 -2.364 -0.597 -1.816 -2.366 -0.602 -1.835 -0.661 0.517 -2.387 0.022
F8 -3.120 0.609 -1.897 -3.087 0.587 -1.913 0.579 -0.650 0.093 0.016
H9 2.265 0.601 -0.763 2.244 0.579 -0.795 -0.279 0.332 -1.297 0.020
H10 3.096 1.109 0.709 3.086 1.087 0.672 -0.552 -0.701 -0.453 0.019
H11 3.083 -0.615 0.213 3.060 -0.618 0.214 -0.301 0.326 -0.025 0.003
H12 1.494 -0.167 2.010 1.456 -0.142 2.058 -0.022 0.051 1.125 0.028
H13 0.068 1.730 0.038 0.074 1.691 0.047 0.191 -0.305 0.076 0.007
H14 0.957 2.219 1.497 0.955 2.213 1.487 0.002 -0.403 -0.360 0.003
H15 -0.519 1.319 1.659 -0.540 1.286 1.646 0.301 -0.076 -0.458 0.001
H16 0.915 -2.000 0.434 0.916 -2.003 0.427 0.200 -0.186 0.106 0.000
H17 -2.898 -1.080 0.262 -2.895 -1.093 0.257 1.027 0.159 -0.958 0.003
H18 -3.019 -1.371 -2.269 -2.987 -1.375 -2.287 0.537 0.473 0.073 0.007
H19 -1.418 -0.466 -2.369 -1.452 -0.480 -2.410 -0.680 0.019 -0.154 0.015

Sum of the work: 0.340 eV. Energy above the relaxed shape: 0.338 eV

C=C[C@H](Cl)CC[C@@H]1CO1:

atom x y z x0 y0 z0 Fx Fy Fz work
C1 2.142 -1.327 -0.476 2.100 -1.332 -0.483 -1.640 0.956 -0.690 0.034
C2 1.972 -0.293 0.375 2.038 -0.312 0.371 1.988 -0.733 0.107 0.072
C3 1.292 1.006 0.101 1.265 0.935 0.099 -1.713 -1.730 0.709 0.084
Cl4 2.348 2.411 0.264 2.380 2.345 0.271 -0.006 -0.101 0.004 0.003
C5 0.015 1.145 1.020 0.096 1.136 1.055 4.246 -0.499 2.457 0.217
C6 -1.005 0.123 0.849 -1.009 0.101 0.858 -1.132 -2.924 1.861 0.043
C7 -1.682 0.173 -0.445 -1.704 0.235 -0.466 -2.659 3.403 -1.767 0.153
C8 -2.278 -0.951 -1.206 -2.262 -0.919 -1.164 0.363 0.932 0.798 0.035
O9 -1.074 -0.276 -1.613 -1.033 -0.331 -1.601 0.938 -1.347 -0.519 0.053
H10 1.590 -1.331 -1.420 1.589 -1.291 -1.435 0.208 0.272 0.110 0.005
H11 2.638 -2.262 -0.317 2.654 -2.227 -0.242 0.445 -0.034 0.723 0.030
H12 2.544 -0.338 1.294 2.543 -0.356 1.329 -0.175 0.063 0.304 0.005
H13 0.922 0.889 -0.889 0.930 0.951 -0.935 -0.086 0.672 -1.136 0.047
H14 0.427 1.086 2.113 0.472 1.090 2.078 -0.720 0.223 -1.732 0.015
H15 -0.292 2.118 0.879 -0.306 2.139 0.907 -1.185 2.112 -0.243 0.027
H16 -0.602 -0.910 1.072 -0.606 -0.909 0.941 -0.010 0.913 -0.719 0.048
H17 -1.761 0.158 1.689 -1.752 0.226 1.649 0.453 0.534 -0.982 0.040
H18 -2.135 1.262 -0.707 -2.143 1.206 -0.674 0.677 -2.409 1.037 0.082
H19 -3.108 -0.774 -1.872 -3.094 -0.788 -1.843 -0.139 -0.113 0.103 0.001
H20 -2.173 -1.916 -0.727 -2.160 -1.900 -0.716 0.150 -0.190 -0.427 -0.003

Sum of the work: 0.990 eV. Energy above the relaxed shape: 1.013 eV

C[C@H](CC(F)(F)F)OC(=O)CC(F)F:

atom x y z x0 y0 z0 Fx Fy Fz work
C1 0.630 -1.735 -1.556 0.663 -1.626 -1.557 6.658 15.706 2.361 0.965
C2 0.880 -0.541 -0.358 1.005 -0.667 -0.437 10.231 -4.158 -6.177 1.145
C3 1.962 -1.557 0.675 1.840 -1.331 0.640 0.387 15.659 -1.244 1.768
C4 2.575 -0.300 1.590 2.447 -0.374 1.633 -5.264 -5.578 3.947 0.628
F5 3.268 0.561 1.024 3.204 0.549 1.024 1.565 1.600 -0.776 -0.060
F6 3.207 -0.969 2.655 3.236 -1.027 2.495 0.084 1.752 -1.464 0.068
F7 1.429 0.346 2.300 1.533 0.281 2.354 2.673 -0.921 -1.848 0.119
O8 -0.169 -0.116 0.205 -0.213 -0.230 0.207 2.974 -9.439 8.663 0.481
C9 -0.796 0.686 -0.298 -0.827 0.820 -0.352 -8.637 15.232 -7.686 1.362
O10 -0.558 1.389 -1.326 -0.451 1.381 -1.349 0.513 -2.490 1.151 0.024
C11 -1.939 1.231 0.513 -2.028 1.236 0.456 -2.345 -2.273 -1.369 0.138
C12 -3.045 1.863 -0.403 -3.064 1.895 -0.416 0.340 -3.000 0.667 -0.056
F13 -3.667 0.923 -1.233 -3.628 0.965 -1.231 0.983 0.875 0.823 0.038
F14 -3.991 2.433 0.307 -4.055 2.395 0.366 -2.052 -0.004 2.097 0.128
H15 1.391 -1.834 -2.101 1.574 -1.962 -2.051 6.818 -1.343 -3.225 0.629
H16 0.057 -1.397 -2.193 0.034 -1.131 -2.292 -6.419 3.747 -5.907 0.865
H17 0.280 -2.393 -1.194 0.137 -2.495 -1.164 -7.406 -15.601 8.544 1.453
H18 1.505 0.450 -0.865 1.510 0.211 -0.833 -1.615 -3.011 1.413 0.378
H19 2.708 -1.801 0.180 2.672 -1.857 0.173 6.063 -3.372 -4.705 0.002
H20 1.292 -1.977 1.089 1.243 -2.056 1.191 -7.592 -6.555 5.947 0.748
H21 -1.629 2.059 1.110 -1.693 1.949 1.209 0.419 0.031 0.998 0.034
H22 -2.305 0.279 0.997 -2.468 0.383 0.966 -0.310 1.642 0.473 0.103
H23 -2.733 2.691 -0.897 -2.670 2.693 -1.038 1.933 1.501 -2.680 0.251

Sum of the work: 11.213 eV. Energy above the relaxed shape: 10.635 eV

CC(C)(C)C[C@H](CO)N=O:

atom x y z x0 y0 z0 Fx Fy Fz work
C1 1.772 0.721 -0.633 1.755 0.754 -0.574 -0.974 2.146 2.416 0.115
C2 0.952 -0.496 -0.591 0.951 -0.542 -0.525 -0.431 -3.079 2.461 0.152
C3 1.253 -1.337 -1.796 1.210 -1.343 -1.800 -1.174 0.304 -1.266 0.027
C4 1.338 -1.410 0.729 1.392 -1.373 0.679 2.745 2.400 -2.467 0.180
C5 -0.580 -0.314 -0.469 -0.557 -0.257 -0.455 -0.520 2.141 -0.779 0.050
C6 -1.030 0.655 0.627 -1.017 0.665 0.667 0.765 0.540 2.507 0.058
C7 -2.508 0.480 1.034 -2.499 0.437 0.972 2.367 -3.329 -0.620 0.101
O8 -2.969 1.181 2.052 -2.968 1.202 2.060 -0.770 2.734 2.481 0.038
N9 -1.005 2.101 0.174 -0.946 2.072 0.196 1.269 0.388 1.576 0.049
O10 -0.479 2.864 1.003 -0.486 2.840 1.009 -1.013 -1.341 -1.471 0.015
H11 1.694 1.286 0.333 1.677 1.314 0.358 -0.098 -0.309 -0.660 -0.012
H12 2.806 0.611 -0.748 2.810 0.535 -0.738 1.512 -0.890 -0.365 0.035
H13 1.458 1.403 -1.382 1.414 1.400 -1.386 -0.465 0.621 -0.901 0.011
H14 2.279 -1.687 -1.829 2.264 -1.613 -1.875 0.169 0.197 -0.108 0.009
H15 0.972 -0.739 -2.728 0.944 -0.762 -2.684 0.563 -0.941 0.988 0.025
H16 0.603 -2.205 -1.730 0.623 -2.262 -1.809 0.011 -0.269 -0.424 0.025
H17 1.169 -0.859 1.630 1.220 -0.848 1.619 -0.168 0.233 0.548 -0.006
H18 2.463 -1.586 0.627 2.458 -1.591 0.615 -1.409 0.065 0.371 0.001
H19 0.850 -2.330 0.724 0.854 -2.322 0.715 -0.940 -1.443 -0.052 -0.007
H20 -0.948 0.219 -1.391 -0.883 0.186 -1.401 0.185 -0.834 0.364 0.018
H21 -1.158 -1.243 -0.334 -1.082 -1.211 -0.359 0.609 0.119 -0.258 0.028
H22 -0.472 0.563 1.629 -0.440 0.574 1.588 -0.319 0.300 -1.577 0.029
H23 -2.668 -0.574 1.273 -2.626 -0.605 1.254 0.331 -0.107 0.086 0.008
H24 -3.028 0.620 0.186 -3.084 0.620 0.066 -2.211 0.685 -3.217 0.255
H25 -3.042 2.108 1.786 -2.982 2.128 1.810 -0.032 -0.328 0.368 0.000

Sum of the work: 1.203 eV. Energy above the relaxed shape: 1.198 eV

C[S@](=O)[C@H](Br)CO:

atom x y z x0 y0 z0 Fx Fy Fz work
C1 1.523 -1.589 -0.113 1.523 -1.589 -0.113 -0.088 -0.007 -0.031 0.000
S2 1.167 0.149 0.144 1.167 0.149 0.144 -0.130 0.216 0.078 0.000
O3 0.966 0.323 1.609 0.966 0.323 1.609 0.049 -0.016 0.020 0.000
C4 -0.509 0.146 -0.570 -0.509 0.146 -0.570 -0.753 0.338 -0.206 0.000
Br5 -0.313 0.200 -2.493 -0.313 0.200 -2.493 0.067 -0.078 -0.118 0.000
C6 -1.335 1.378 -0.103 -1.265 1.366 -0.055 5.174 -0.594 3.412 0.267
O7 -1.674 1.166 1.272 -1.674 1.166 1.272 -0.713 0.158 -0.681 0.000
H8 1.495 -1.810 -1.178 1.495 -1.810 -1.178 0.005 -0.002 0.000 0.000
H9 0.789 -2.172 0.439 0.789 -2.172 0.439 0.005 -0.002 0.000 0.000
H10 2.519 -1.763 0.284 2.519 -1.763 0.284 0.006 0.020 0.004 0.000
H11 -1.030 -0.773 -0.304 -1.030 -0.773 -0.304 0.040 -0.014 -0.007 0.000
H12 -2.159 1.505 -0.659 -2.159 1.505 -0.659 -2.995 0.396 -1.844 0.000
H13 -0.635 2.256 -0.170 -0.635 2.256 -0.170 -0.825 -0.468 -0.257 0.000
H14 -0.874 0.997 1.789 -0.874 0.997 1.789 0.158 0.054 -0.370 0.000

Sum of the work: 0.267 eV. Energy above the relaxed shape: 0.254 eV